Electron affinities of radicals (computed, isolated molecules, 298.15 K, ±0.02 eV)

| radical | anion | electron affinity (eV) |
| --- | --- | --- |
| [CH2]C(=O)NC1CC(=O)N(F)C1 | [CH2-]C(=O)NC1CC(=O)N(F)C1 | 2.124 |
| CC(=O)[N]C1CC(=O)N(F)C1 | CC(=O)[N-]C1CC(=O)N(F)C1 | 3.415 |
| CC(=O)NC1[CH]C(=O)N(F)C1 | CC(=O)NC1[CH-]C(=O)N(F)C1 | 2.652 |